**Computed bond dissociation enthalpies (gas phase, 298.15 K, machine-learned potential, ±2 kJ/mol)**

O=Cc1cccc2cc(CO)[nH]c12

bond	radicals formed	bond dissociation enthalpy (kJ/mol)
C-C	formyl radical, [CH]=O + OCc1cc2ccc[c]c2[nH]1	438.7
C-C	O=Cc1cccc2c[c][nH]c12 + [CH2]O	449.5
C-O	[CH2]c1cc2cccc(C=O)c2[nH]1 + hydroxyl radical, [OH]	329.2
C-H	O=[C]c1cccc2cc(CO)[nH]c12 + hydrogen atom, [H]	385.5
C-H	O=Cc1[c]ccc2cc(CO)[nH]c12 + hydrogen atom, [H]	475.8
C-H	O=Cc1c[c]cc2cc(CO)[nH]c12 + hydrogen atom, [H]	474.7
C-H	O=Cc1cc[c]c2cc(CO)[nH]c12 + hydrogen atom, [H]	472.5
C-H	O=Cc1cccc2[c]c(CO)[nH]c12 + hydrogen atom, [H]	502.3
C-H	O=Cc1cccc2cc([CH]O)[nH]c12 + hydrogen atom, [H]	343.9
O-H	[O]Cc1cc2cccc(C=O)c2[nH]1 + hydrogen atom, [H]	443.5
N-H	O=Cc1cccc2c1[N]C(CO)=C2 + hydrogen atom, [H]	401.4

O=Cc1cccc2cc(Cc3ccccc3)[nH]c12

bond	radicals formed	bond dissociation enthalpy (kJ/mol)
C-C	formyl radical, [CH]=O + [c]1cccc2cc(Cc3ccccc3)[nH]c12	440.2
C-C	O=Cc1cccc2c[c][nH]c12 + benzyl radical, [CH2]c1ccccc1	415.9
C-C	[CH2]c1cc2cccc(C=O)c2[nH]1 + phenyl radical, [c]1ccccc1	369.5
C-H	O=[C]c1cccc2cc(Cc3ccccc3)[nH]c12 + hydrogen atom, [H]	385.3
C-H	O=Cc1[c]ccc2cc(Cc3ccccc3)[nH]c12 + hydrogen atom, [H]	475.7
C-H	O=Cc1c[c]cc2cc(Cc3ccccc3)[nH]c12 + hydrogen atom, [H]	474.3
C-H	O=Cc1cc[c]c2cc(Cc3ccccc3)[nH]c12 + hydrogen atom, [H]	472.0
C-H	O=Cc1cccc2[c]c(Cc3ccccc3)[nH]c12 + hydrogen atom, [H]	502.2
C-H	O=Cc1cccc2cc([CH]c3ccccc3)[nH]c12 + hydrogen atom, [H]	334.7
C-H	O=Cc1cccc2cc(Cc3[c]cccc3)[nH]c12 + hydrogen atom, [H]	471.4
C-H	O=Cc1cccc2cc(Cc3c[c]ccc3)[nH]c12 + hydrogen atom, [H]	471.1
C-H	O=Cc1cccc2cc(Cc3cc[c]cc3)[nH]c12 + hydrogen atom, [H]	472.5
N-H	O=Cc1cccc2c1[N]C(Cc1ccccc1)=C2 + hydrogen atom, [H]	405.2

O=Cc1cccc2cc(Cl)[nH]c12

bond	radicals formed	bond dissociation enthalpy (kJ/mol)
C-C	formyl radical, [CH]=O + Clc1cc2ccc[c]c2[nH]1	440.2
C-Cl	O=Cc1cccc2c[c][nH]c12 + chlorine atom, [Cl]	424.0
C-H	O=[C]c1cccc2cc(Cl)[nH]c12 + hydrogen atom, [H]	386.8
C-H	O=Cc1[c]ccc2cc(Cl)[nH]c12 + hydrogen atom, [H]	476.4
C-H	O=Cc1c[c]cc2cc(Cl)[nH]c12 + hydrogen atom, [H]	475.0
C-H	O=Cc1cc[c]c2cc(Cl)[nH]c12 + hydrogen atom, [H]	473.7
C-H	O=Cc1cccc2[c]c(Cl)[nH]c12 + hydrogen atom, [H]	507.9
N-H	O=Cc1cccc2c1[N]C(Cl)=C2 + hydrogen atom, [H]	399.2

O=Cc1cccc2cc(F)[nH]c12

bond	radicals formed	bond dissociation enthalpy (kJ/mol)
C-C	formyl radical, [CH]=O + Fc1cc2ccc[c]c2[nH]1	440.9
C-F	O=Cc1cccc2c[c][nH]c12 + fluorine atom, [F]	542.9
C-H	O=[C]c1cccc2cc(F)[nH]c12 + hydrogen atom, [H]	387.0
C-H	O=Cc1[c]ccc2cc(F)[nH]c12 + hydrogen atom, [H]	476.6
C-H	O=Cc1c[c]cc2cc(F)[nH]c12 + hydrogen atom, [H]	474.7
C-H	O=Cc1cc[c]c2cc(F)[nH]c12 + hydrogen atom, [H]	473.6
C-H	O=Cc1cccc2[c]c(F)[nH]c12 + hydrogen atom, [H]	510.1
N-H	O=Cc1cccc2c1[N]C(F)=C2 + hydrogen atom, [H]	385.8

O=Cc1cccc2cc(O)[nH]c12

bond	radicals formed	bond dissociation enthalpy (kJ/mol)
C-C	formyl radical, [CH]=O + Oc1cc2ccc[c]c2[nH]1	440.9
C-O	O=Cc1cccc2c[c][nH]c12 + hydroxyl radical, [OH]	491.0
C-H	O=[C]c1cccc2cc(O)[nH]c12 + hydrogen atom, [H]	385.9
C-H	O=Cc1[c]ccc2cc(O)[nH]c12 + hydrogen atom, [H]	476.6
C-H	O=Cc1c[c]cc2cc(O)[nH]c12 + hydrogen atom, [H]	474.0
C-H	O=Cc1cc[c]c2cc(O)[nH]c12 + hydrogen atom, [H]	472.6
C-H	O=Cc1cccc2[c]c(O)[nH]c12 + hydrogen atom, [H]	505.8
O-H	[O]c1cc2cccc(C=O)c2[nH]1 + hydrogen atom, [H]	300.6
N-H	O=Cc1cccc2c1[N]C(O)=C2 + hydrogen atom, [H]	370.7

O=Cc1cccc2cc([N+](=O)[O-])[nH]c12

bond	radicals formed	bond dissociation enthalpy (kJ/mol)
C-C	formyl radical, [CH]=O + O=[N+]([O-])c1cc2ccc[c]c2[nH]1	435.7
C-H	O=[C]c1cccc2cc([N+](=O)[O-])[nH]c12 + hydrogen atom, [H]	387.3
C-H	O=Cc1[c]ccc2cc([N+](=O)[O-])[nH]c12 + hydrogen atom, [H]	476.5
C-H	O=Cc1c[c]cc2cc([N+](=O)[O-])[nH]c12 + hydrogen atom, [H]	476.2
C-H	O=Cc1cc[c]c2cc([N+](=O)[O-])[nH]c12 + hydrogen atom, [H]	475.8
C-H	O=Cc1cccc2[c]c([N+](=O)[O-])[nH]c12 + hydrogen atom, [H]	511.2
N-H	O=Cc1cccc2c1[N]C([N+](=O)[O-])=C2 + hydrogen atom, [H]	419.5
C-N	O=Cc1cccc2c[c][nH]c12 + O=[N+][O-]	325.1

O=Cc1cccc2cc[nH]c12

bond	radicals formed	bond dissociation enthalpy (kJ/mol)
C-C	formyl radical, [CH]=O + [c]1cccc2cc[nH]c12	440.8
C-H	O=[C]c1cccc2cc[nH]c12 + hydrogen atom, [H]	386.1
C-H	O=Cc1[c]ccc2cc[nH]c12 + hydrogen atom, [H]	475.8
C-H	O=Cc1c[c]cc2cc[nH]c12 + hydrogen atom, [H]	474.7
C-H	O=Cc1cc[c]c2cc[nH]c12 + hydrogen atom, [H]	472.4
C-H	O=Cc1cccc2[c]c[nH]c12 + hydrogen atom, [H]	502.6
C-H	O=Cc1cccc2c[c][nH]c12 + hydrogen atom, [H]	499.5
N-H	O=Cc1cccc2c1[N]C=C2 + hydrogen atom, [H]	411.9

O=[N+]([O-])c1cc2cccc(-c3ccccc3)c2[nH]1

bond	radicals formed	bond dissociation enthalpy (kJ/mol)
C-C	O=[N+]([O-])c1cc2ccc[c]c2[nH]1 + phenyl radical, [c]1ccccc1	503.6
C-H	O=[N+]([O-])c1[c]c2cccc(-c3ccccc3)c2[nH]1 + hydrogen atom, [H]	510.0
C-H	O=[N+]([O-])c1cc2[c]ccc(-c3ccccc3)c2[nH]1 + hydrogen atom, [H]	476.9
C-H	O=[N+]([O-])c1cc2c[c]cc(-c3ccccc3)c2[nH]1 + hydrogen atom, [H]	474.1
C-H	O=[N+]([O-])c1cc2cc[c]c(-c3ccccc3)c2[nH]1 + hydrogen atom, [H]	474.3
C-H	O=[N+]([O-])c1cc2cccc(-c3[c]cccc3)c2[nH]1 + hydrogen atom, [H]	473.4
C-H	O=[N+]([O-])c1cc2cccc(-c3c[c]ccc3)c2[nH]1 + hydrogen atom, [H]	471.6
C-H	O=[N+]([O-])c1cc2cccc(-c3cc[c]cc3)c2[nH]1 + hydrogen atom, [H]	473.4
N-H	O=[N+]([O-])C1=Cc2cccc(-c3ccccc3)c2[N]1 + hydrogen atom, [H]	397.3
C-N	O=[N+][O-] + [c]1cc2cccc(-c3ccccc3)c2[nH]1	332.1